Bonds broken and formed (computed, gas phase, 298.15 K, bond dissociation enthalpies in kJ/mol, ±3 kJ/mol)

CCOc1cccc(OCC2CCCO2)c1 + ClCl -> Cl + ClCCOc1cccc(OCC2CCCO2)c1; broken H-C in CCOc1cccc(OCC2CCCO2)c1 429.9, Cl-Cl in ClCl 242.0; formed H-Cl in Cl 431.1, C-Cl in ClCCOc1cccc(OCC2CCCO2)c1 354.1; ΔH 671.9 - 785.2 = -113.3 kJ/mol